One bond to hydrogen stretched or pressed, calculated positions (bohr) and forces (hartree/bohr, ±0.00018). Atoms in the order of the SMILES, hydrogens last

molecule	bond	relaxed length (bohr)	length (bohr)	force on H, away from its neighbour (hartree/bohr)	energy above the relaxed shape (hartree)
CC#CN(C(=O)O)c1ccc(C(F)(F)F)cc1	C1–H20	2.057	2.675	-0.0871	0.0365
CC(=O)N/N=C\C=C/c1ccc(C)cc1	C1–H18	2.056	1.808	0.1262	0.0137
CC(=O)CC[C@@H](F)c1ccc(C(F)(F)F)cc1	C4–H22	2.065	1.901	0.0710	0.0054
CC(C)/C=C\[C@@H](C=O)c1ccc(F)cc1	C4–H23	2.053	2.463	-0.0781	0.0196

# CC#CN(C(=O)O)c1ccc(C(F)(F)F)cc1

atom	x (bohr)	y (bohr)	z (bohr)	Fx (hartree/bohr)	Fy (hartree/bohr)	Fz (hartree/bohr)
C1	-7.409	-4.091	-0.836	0.0119	-0.0025	-0.0681
C2	-5.152	-3.059	0.365	-0.0034	-0.0018	-0.0068
C3	-3.309	-2.211	1.390	0.0014	0.0005	0.0008
N4	-1.199	-1.211	2.471	-0.0009	-0.0005	-0.0004
C5	-0.652	-1.713	4.982	0.0010	0.0003	0.0005
O6	1.241	-1.066	6.064	-0.0006	-0.0002	-0.0002
O7	-2.528	-3.028	6.068	-0.0001	-0.0001	-0.0001
C8	0.533	0.134	0.894	0.0001	0.0004	-0.0001
C9	0.674	-0.520	-1.647	-0.0004	-0.0004	-0.0001
C10	2.290	0.783	-3.250	0.0003	0.0004	0.0003
C11	3.767	2.735	-2.306	0.0000	0.0000	-0.0007
C12	5.467	4.214	-4.022	-0.0003	0.0002	0.0008
F13	4.436	6.439	-4.669	-0.0001	0.0000	-0.0001
F14	7.682	4.740	-2.920	0.0002	0.0000	0.0001
F15	5.964	2.982	-6.167	0.0001	-0.0003	-0.0005
C16	3.613	3.394	0.233	0.0002	0.0003	-0.0001
C17	1.997	2.108	1.843	0.0000	0.0001	0.0005
H18	-9.052	-2.911	-0.465	0.0010	0.0002	-0.0062
H19	-7.797	-5.986	-0.138	0.0012	-0.0006	-0.0058
H20	-7.068	-4.237	-3.485	-0.0114	0.0046	0.0862
H21	-1.987	-3.295	7.786	0.0000	-0.0001	0.0002
H22	-0.484	-2.039	-2.363	0.0000	-0.0001	-0.0001
H23	2.409	0.265	-5.219	0.0000	0.0000	0.0000
H24	4.755	4.922	0.962	-0.0001	-0.0002	-0.0001
H25	1.891	2.618	3.810	0.0000	-0.0001	-0.0002

# CC(=O)N/N=C\C=C/c1ccc(C)cc1

atom	x (bohr)	y (bohr)	z (bohr)	Fx (hartree/bohr)	Fy (hartree/bohr)	Fz (hartree/bohr)
C1	-8.266	6.011	-1.548	-0.0198	0.0203	-0.1164
C2	-8.105	3.589	-3.017	-0.0005	0.0010	-0.0023
O3	-9.837	2.695	-4.227	0.0000	-0.0005	0.0000
N4	-5.814	2.354	-2.970	-0.0008	-0.0004	-0.0002
N5	-3.883	3.168	-1.491	0.0002	0.0002	0.0003
C6	-1.797	1.912	-1.576	0.0006	0.0001	0.0004
C7	-1.191	-0.171	-3.267	-0.0001	0.0004	0.0005
C8	0.689	-1.854	-2.922	0.0000	0.0000	0.0001
C9	2.313	-2.142	-0.700	-0.0005	0.0005	0.0008
C10	4.784	-3.021	-1.033	0.0004	-0.0003	-0.0005
C11	6.402	-3.311	1.007	0.0004	-0.0001	0.0003
C12	5.601	-2.769	3.461	0.0003	-0.0002	-0.0008
C13	7.371	-3.045	5.661	-0.0002	0.0003	0.0006
C14	3.120	-1.954	3.802	-0.0009	0.0003	0.0008
C15	1.494	-1.645	1.764	0.0006	-0.0003	-0.0007
H16	-6.831	7.336	-2.184	-0.0005	0.0004	-0.0023
H17	-10.140	6.789	-1.820	-0.0002	0.0005	-0.0018
H18	-7.958	5.697	0.206	0.0214	-0.0217	0.1225
H19	-5.768	0.655	-3.842	0.0000	0.0001	0.0000
H20	-0.346	2.593	-0.305	-0.0003	-0.0002	-0.0003
H21	-2.220	-0.270	-5.034	-0.0002	-0.0001	-0.0004
H22	1.090	-3.136	-4.467	0.0001	-0.0003	-0.0003
H23	5.440	-3.467	-2.920	-0.0001	0.0001	0.0003
H24	8.309	-3.984	0.696	-0.0003	0.0001	0.0000
H25	6.334	-3.293	7.420	0.0001	0.0000	-0.0002
H26	8.620	-4.660	5.410	0.0001	-0.0002	-0.0001
H27	8.552	-1.368	5.860	0.0000	0.0000	0.0000
H28	2.437	-1.581	5.695	0.0002	-0.0001	-0.0005
H29	-0.441	-1.085	2.097	-0.0002	0.0001	0.0001

# CC(=O)CC[C@@H](F)c1ccc(C(F)(F)F)cc1

atom	x (bohr)	y (bohr)	z (bohr)	Fx (hartree/bohr)	Fy (hartree/bohr)	Fz (hartree/bohr)
C1	5.789	-5.929	4.752	-0.0004	0.0001	-0.0002
C2	4.624	-3.871	3.172	-0.0009	-0.0008	-0.0016
O3	5.169	-3.582	0.964	0.0002	-0.0002	0.0004
C4	2.745	-2.163	4.494	-0.0334	-0.0332	-0.0478
C5	1.461	-0.304	2.725	-0.0007	-0.0007	-0.0004
C6	-0.400	-1.574	0.951	0.0002	0.0002	-0.0002
F7	-2.304	-2.665	2.415	-0.0001	0.0001	0.0000
C8	-1.540	0.265	-0.887	-0.0001	-0.0002	0.0003
C9	-0.109	1.058	-2.952	0.0006	-0.0004	0.0000
C10	-1.071	2.819	-4.637	0.0002	0.0001	-0.0005
C11	-3.488	3.783	-4.265	-0.0005	0.0004	0.0001
C12	-4.506	5.751	-6.029	-0.0004	-0.0001	-0.0003
F13	-7.026	5.658	-6.204	0.0004	0.0001	0.0002
F14	-3.913	8.094	-5.260	0.0000	0.0000	0.0001
F15	-3.579	5.498	-8.366	0.0001	0.0000	-0.0001
C16	-4.932	2.996	-2.218	-0.0001	0.0000	0.0000
C17	-3.955	1.237	-0.530	-0.0004	0.0000	0.0003
H18	4.312	-7.180	5.459	0.0002	0.0000	-0.0002
H19	6.729	-5.113	6.393	0.0002	0.0001	0.0003
H20	7.134	-6.998	3.632	0.0002	0.0000	0.0001
H21	1.355	-3.336	5.470	-0.0006	-0.0007	-0.0013
H22	3.693	-1.241	5.859	0.0352	0.0348	0.0509
H23	0.432	1.118	3.807	0.0000	0.0001	0.0000
H24	2.873	0.669	1.586	0.0001	0.0000	-0.0001
H25	0.515	-3.113	-0.068	0.0001	0.0002	0.0000
H26	1.763	0.283	-3.244	-0.0003	0.0001	0.0000
H27	0.035	3.422	-6.244	-0.0002	-0.0001	0.0003
H28	-6.814	3.741	-1.951	0.0002	-0.0001	-0.0001
H29	-5.075	0.601	1.053	0.0002	0.0001	-0.0003

# CC(C)/C=C\[C@@H](C=O)c1ccc(F)cc1

atom	x (bohr)	y (bohr)	z (bohr)	Fx (hartree/bohr)	Fy (hartree/bohr)	Fz (hartree/bohr)
C1	-6.532	0.441	-0.871	0.0001	-0.0001	0.0001
C2	-3.742	-0.177	-0.470	-0.0037	-0.0036	0.0019
C3	-3.049	-2.661	-1.775	0.0004	0.0004	-0.0004
C4	-3.146	-0.325	2.298	-0.0425	-0.0372	0.0376
C5	-1.192	0.758	3.470	-0.0035	-0.0033	0.0041
C6	0.776	2.350	2.171	-0.0004	0.0002	-0.0016
C7	2.536	3.638	4.035	0.0003	0.0002	0.0004
O8	2.562	3.265	6.281	-0.0001	-0.0001	0.0001
C9	2.426	0.876	0.343	0.0001	0.0000	0.0002
C10	2.748	1.661	-2.146	0.0000	-0.0001	-0.0002
C11	4.243	0.288	-3.819	-0.0003	0.0000	0.0006
C12	5.419	-1.871	-2.942	0.0002	0.0001	-0.0007
F13	6.855	-3.220	-4.541	0.0000	0.0001	0.0002
C14	5.168	-2.696	-0.472	0.0002	-0.0005	0.0004
C15	3.664	-1.304	1.165	0.0002	0.0000	-0.0003
H16	-7.039	2.228	0.016	0.0000	0.0001	0.0001
H17	-6.970	0.562	-2.878	0.0000	0.0001	-0.0006
H18	-7.717	-1.035	-0.051	0.0004	0.0001	0.0001
H19	-2.611	1.327	-1.321	0.0003	0.0001	0.0011
H20	-3.496	-2.575	-3.785	0.0000	0.0001	0.0002
H21	-4.109	-4.225	-0.952	-0.0004	-0.0002	0.0004
H22	-1.041	-3.069	-1.570	-0.0001	0.0000	0.0000
H23	-4.692	-1.689	3.645	0.0490	0.0431	-0.0429
H24	-0.940	0.500	5.484	0.0002	0.0002	-0.0005
H25	-0.118	3.876	1.095	0.0001	0.0000	0.0000
H26	3.895	4.958	3.156	-0.0003	-0.0003	0.0000
H27	1.797	3.347	-2.807	0.0000	0.0001	0.0000
H28	4.488	0.863	-5.760	0.0001	0.0000	-0.0003
H29	6.131	-4.391	0.132	-0.0002	0.0003	-0.0001
H30	3.429	-1.930	3.096	-0.0001	-0.0001	0.0002